Geometry (calculated, gas phase, Å, at the energy minimum)

16
C7H6N2S
C 1.0364 -0.0874 1.4473
H -2.1977 -0.2619 -2.0071
H 1.1847 0.9855 -1.7770
H 3.5669 0.7223 1.4078
C 1.5611 0.4510 0.2670
N -1.3521 0.2828 -1.9755
C -2.4271 -0.8762 0.3302
S 3.2208 1.0203 0.1525
C -0.5556 0.1273 -0.8645
C -0.2762 -0.5160 1.4635
C -1.0760 -0.4170 0.3229
H -0.7002 -0.9382 2.3629
C 0.7732 0.5581 -0.8715
H 1.6467 -0.1709 2.3340
H -0.8789 0.3609 -2.8573
N -3.5261 -1.2406 0.2648
SMILES: N#Cc1ccc(S)cc1N

20
C7H11ClO
C 0.5743 0.5095 -0.3010
H 2.3906 2.6096 1.7150
H -2.8220 -1.5604 -2.1773
H -0.6117 -0.4615 -2.4380
C 1.3742 0.1740 2.1046
C -0.0189 -0.6878 -0.4007
H 1.7823 0.7448 2.9314
C -2.2803 -1.1918 -1.3088
H 0.5426 1.1792 -1.1547
Cl 2.4565 -1.2438 1.8889
C -0.7848 -1.1404 -1.6023
H -0.4541 -2.1380 -1.9007
H 0.4044 -0.2281 2.3853
H -2.2437 0.5020 -0.3730
H 0.0230 -1.3802 0.4339
C 1.2942 1.0112 0.8681
H 1.7964 2.8605 -0.0185
C 1.8581 2.2276 0.8558
H -2.4707 -1.8776 -0.4764
O -2.8105 0.0913 -1.0318
SMILES: C=C(/C=C/CCO)CCl

20
C7H11ClO
H 2.7917 -0.4780 0.2653
C -1.1956 0.8031 -0.3027
H -0.2191 -0.5599 -1.6623
C -1.7561 -1.6066 -0.5824
C -1.2040 -0.3521 -1.2560
C -0.2153 1.2718 0.4901
H -1.7557 -2.4362 -1.2858
C 1.8306 -0.2059 -0.1576
H 1.4884 2.2331 2.2478
C 1.9122 1.4598 1.6224
H -2.1515 1.3064 -0.1984
C 1.1821 0.8611 0.6674
H -2.7875 -1.4373 -0.2590
H -0.9576 -1.3088 1.1556
H 2.9442 1.1882 1.7924
H 1.2113 -1.0920 -0.2522
O -0.9539 -2.0226 0.5111
Cl 2.1741 0.3782 -1.8235
H -0.4868 2.1058 1.1283
H -1.8516 -0.1080 -2.1007
SMILES: C=C(/C=C\CCO)CCl

38
C14H23N
H 0.9875 -0.4555 2.3169
H 0.4709 0.1916 -3.1638
H 3.8518 -1.6504 -1.3089
C 2.0555 -0.8528 -2.1705
H 0.3895 -2.6002 0.3024
H -2.2946 2.2756 1.9317
H 1.9419 -1.7923 0.4265
H -1.7305 1.4895 0.4598
H -4.5376 1.4794 1.1456
H -2.4144 -0.2358 3.6444
H 4.3592 1.9360 -3.5924
H -4.0171 -0.7189 3.0961
C 0.0348 -0.3240 1.7967
H 1.6049 -2.8991 -1.7815
C 4.2535 0.1396 -2.4175
H 0.1343 1.8213 1.9350
H -0.7012 -0.4221 -0.2197
C -4.0352 0.5458 0.8450
H 0.8464 0.3941 -0.0619
C -1.8934 1.3298 1.5270
N -2.8700 0.2584 1.6589
H 5.3139 0.1178 -2.2080
C -3.2670 0.0682 3.0411
H 0.1968 -1.8932 -2.0763
H -0.6729 1.0635 3.2848
C 0.2617 -0.4579 0.2977
H 1.9304 1.9633 -4.0704
C 3.4276 -0.8570 -1.9118
C 2.3550 1.1750 -3.4645
C 1.5327 0.1749 -2.9531
C 1.1700 -1.9177 -1.5813
H -3.6940 0.9845 3.4810
H -4.7520 -0.2695 0.9303
C -0.5614 1.0208 2.1998
H -0.6244 -1.1288 2.1291
C 3.7183 1.1611 -3.1966
H -3.7403 0.6380 -0.1994
C 0.9693 -1.7528 -0.0723
SMILES: CN(C)CCCCCCc1ccccc1